Conformers (calculated, gas phase, atoms numbered as in the SMILES, hydrogens last, ±0.4 kJ/mol)

**N#C[C@H](CF)CCN**

{"conformer": "1", "shape": "C2-C3-C4-F5 176°; C2-C3-C6-C7 -65°; C3-C6-C7-N8 -61°; C6-C7-N8-H16 -73°", "delta_e_kj_per_mol": 0.0}
{"conformer": "2", "shape": "C2-C3-C4-F5 -72°; C2-C3-C6-C7 180°; C3-C6-C7-N8 54°; C6-C7-N8-H16 -175°", "delta_e_kj_per_mol": 3.0}
{"conformer": "3", "shape": "C2-C3-C4-F5 62°; C2-C3-C6-C7 -64°; C3-C6-C7-N8 -62°; C6-C7-N8-H16 -77°", "delta_e_kj_per_mol": 3.6}
{"conformer": "4", "shape": "C2-C3-C4-F5 179°; C2-C3-C6-C7 52°; C3-C6-C7-N8 67°; C6-C7-N8-H16 -177°", "delta_e_kj_per_mol": 5.0}
{"conformer": "5", "shape": "C2-C3-C4-F5 175°; C2-C3-C6-C7 -66°; C3-C6-C7-N8 -179°; C6-C7-N8-H16 56°", "delta_e_kj_per_mol": 6.6}

**C[C@@H]1CC[C@@H](Cl)CC1**

{"conformer": "1", "shape": "C1 on C2 equatorial; Cl6 on C5 equatorial", "delta_e_kj_per_mol": 0.0}
{"conformer": "2", "shape": "differs in other angles", "delta_e_kj_per_mol": 28.2}

**CN(C)[C@H]1C[C@H](CO)CC[C@H]1c1ccccc1**

{"conformer": "1", "shape": "C1-N2-C4-C5 177°; C5-C6-C7-O8 177°; C6-C7-O8-H30 -61°; C10-C11-C12-C13 -172°; N2 on C4 axial; C7 on C6 equatorial; C12 on C11 equatorial", "delta_e_kj_per_mol": 0.0}
{"conformer": "2", "shape": "C1-N2-C4-C5 63°; C5-C6-C7-O8 177°; C6-C7-O8-H30 -62°; C10-C11-C12-C13 -64°; N2 on C4 equatorial; C7 on C6 axial; C12 on C11 axial", "delta_e_kj_per_mol": 5.8}
{"conformer": "3", "shape": "C1-N2-C4-C5 -38°; C5-C6-C7-O8 54°; C6-C7-O8-H30 62°; C10-C11-C12-C13 -137°; N2 on C4 equatorial; C7 on C6 axial; C12 on C11 axial", "delta_e_kj_per_mol": 10.8}
{"conformer": "4", "shape": "C1-N2-C4-C5 -39°; C5-C6-C7-O8 56°; C6-C7-O8-H30 177°; C10-C11-C12-C13 -132°; N2 on C4 equatorial; C7 on C6 axial; C12 on C11 axial", "delta_e_kj_per_mol": 10.9}
{"conformer": "5", "shape": "C1-N2-C4-C5 169°; C5-C6-C7-O8 -66°; C6-C7-O8-H30 179°; C10-C11-C12-C13 -113°; N2 on C4 equatorial; C7 on C6 axial; C12 on C11 axial", "delta_e_kj_per_mol": 16.8}